# Calculated deprotonation enthalpies of C=CCOC(C=C)S(C)(=O)=O (gas phase, 298.15 K, ±0.5 kcal/mol)

| ion formed | atom | deprotonation enthalpy (kcal/mol) |
| --- | --- | --- |
| C=CCO[C-](C=C)S(C)(=O)=O | C | 354.7 |
| C=CCOC(C=C)S([CH2-])(=O)=O | C | 363.1 |